Bond dissociation enthalpies (computed, isolated molecules, 298.15 K, ±0.02 eV)

C=Cc1ccc2cc(Br)oc2c1

{"bond": "C-Br", "radicals_formed": "C=Cc1ccc2c[c]oc2c1 + bromine atom ([Br])", "bond_dissociation_enthalpy_ev": 3.732}
{"bond": "C-H", "radicals_formed": "C=[C]c1ccc2cc(Br)oc2c1 + hydrogen atom ([H])", "bond_dissociation_enthalpy_ev": 4.455}
{"bond": "C-H", "radicals_formed": "[CH]=Cc1ccc2cc(Br)oc2c1 + hydrogen atom ([H])", "bond_dissociation_enthalpy_ev": 4.810}
{"bond": "C-H", "radicals_formed": "C=Cc1[c]cc2cc(Br)oc2c1 + hydrogen atom ([H])", "bond_dissociation_enthalpy_ev": 4.886}
{"bond": "C-H", "radicals_formed": "C=Cc1c[c]c2cc(Br)oc2c1 + hydrogen atom ([H])", "bond_dissociation_enthalpy_ev": 4.926}
{"bond": "C-H", "radicals_formed": "C=Cc1[c]c2oc(Br)cc2cc1 + hydrogen atom ([H])", "bond_dissociation_enthalpy_ev": 4.988}
{"bond": "C-C", "radicals_formed": "vinyl radical ([CH]=C) + Brc1cc2cc[c]cc2o1", "bond_dissociation_enthalpy_ev": 5.047}
{"bond": "C-H", "radicals_formed": "C=Cc1ccc2[c]c(Br)oc2c1 + hydrogen atom ([H])", "bond_dissociation_enthalpy_ev": 5.258}

Oc1cocc1Br

{"bond": "O-H", "radicals_formed": "[O]c1cocc1Br + hydrogen atom ([H])", "bond_dissociation_enthalpy_ev": 3.604}
{"bond": "C-Br", "radicals_formed": "Oc1[c]coc1 + bromine atom ([Br])", "bond_dissociation_enthalpy_ev": 3.818}
{"bond": "C-O", "radicals_formed": "hydroxyl radical ([OH]) + Brc1[c]coc1", "bond_dissociation_enthalpy_ev": 5.012}
{"bond": "C-H", "radicals_formed": "Oc1co[c]c1Br + hydrogen atom ([H])", "bond_dissociation_enthalpy_ev": 5.247}
{"bond": "C-H", "radicals_formed": "Oc1[c]occ1Br + hydrogen atom ([H])", "bond_dissociation_enthalpy_ev": 5.281}

CC(C)c1cccnc1C1CC1

{"bond": "C-C", "radicals_formed": "methyl radical ([CH3]) + C[CH]c1cccnc1C1CC1", "bond_dissociation_enthalpy_ev": 3.319}
{"bond": "C-H", "radicals_formed": "C[C](C)c1cccnc1C1CC1 + hydrogen atom ([H])", "bond_dissociation_enthalpy_ev": 3.906}
{"bond": "C-C", "radicals_formed": "isopropyl radical (C[CH]C) + [c]1cccnc1C1CC1", "bond_dissociation_enthalpy_ev": 4.311}
{"bond": "C-H", "radicals_formed": "CC(C)c1cccnc1[C]1CC1 + hydrogen atom ([H])", "bond_dissociation_enthalpy_ev": 4.342}
{"bond": "C-H", "radicals_formed": "[CH2]C(C)c1cccnc1C1CC1 + hydrogen atom ([H])", "bond_dissociation_enthalpy_ev": 4.399}
{"bond": "C-H", "radicals_formed": "CC(C)c1cc[c]nc1C1CC1 + hydrogen atom ([H])", "bond_dissociation_enthalpy_ev": 4.640}
{"bond": "C-C", "radicals_formed": "CC(C)c1[c]nccc1 + [CH]1CC1", "bond_dissociation_enthalpy_ev": 4.682}
{"bond": "C-H", "radicals_formed": "CC(C)c1cccnc1C1[CH]C1 + hydrogen atom ([H])", "bond_dissociation_enthalpy_ev": 4.797}
{"bond": "C-H", "radicals_formed": "CC(C)c1[c]ccnc1C1CC1 + hydrogen atom ([H])", "bond_dissociation_enthalpy_ev": 4.800}
{"bond": "C-H", "radicals_formed": "CC(C)c1c[c]cnc1C1CC1 + hydrogen atom ([H])", "bond_dissociation_enthalpy_ev": 4.913}

Nc1cscc1C=O

{"bond": "C-H", "radicals_formed": "Nc1cscc1[C]=O + hydrogen atom ([H])", "bond_dissociation_enthalpy_ev": 3.961}
{"bond": "N-H", "radicals_formed": "[NH]c1cscc1C=O + hydrogen atom ([H])", "bond_dissociation_enthalpy_ev": 3.975}
{"bond": "C-C", "radicals_formed": "Nc1[c]csc1 + formyl radical ([CH]=O)", "bond_dissociation_enthalpy_ev": 4.573}
{"bond": "C-N", "radicals_formed": "amino radical ([NH2]) + O=Cc1[c]csc1", "bond_dissociation_enthalpy_ev": 4.725}
{"bond": "C-H", "radicals_formed": "Nc1cs[c]c1C=O + hydrogen atom ([H])", "bond_dissociation_enthalpy_ev": 5.127}
{"bond": "C-H", "radicals_formed": "Nc1[c]scc1C=O + hydrogen atom ([H])", "bond_dissociation_enthalpy_ev": 5.158}